Calculated conformers (gas phase, atoms numbered as in the SMILES, hydrogens last, machine-learned potential, ±0.1 kcal/mol)

**CC(C)(C)C[C@@H](Br)Oc1ccccc1**

| conformer | shape | ΔE (kcal/mol) |
| --- | --- | --- |
| 1 | C1-C2-C5-C6 -49°; C2-C5-C6-Br7 173°; C5-C6-O8-C9 161°; C6-O8-C9-C10 -170° | 0.00 |
| 2 | C1-C2-C5-C6 -57°; C2-C5-C6-Br7 167°; C5-C6-O8-C9 165°; C6-O8-C9-C10 121° | 1.22 |
| 3 | C1-C2-C5-C6 -177°; C2-C5-C6-Br7 97°; C5-C6-O8-C9 163°; C6-O8-C9-C10 3° | 1.91 |
| 4 | C1-C2-C5-C6 -61°; C2-C5-C6-Br7 92°; C5-C6-O8-C9 164°; C6-O8-C9-C10 -176° | 1.93 |
| 5 | C1-C2-C5-C6 66°; C2-C5-C6-Br7 163°; C5-C6-O8-C9 -50°; C6-O8-C9-C10 157° | 3.16 |

**CC(C)(C)C[C@@H](Br)[N+](=O)[O-]**

| conformer | shape | ΔE (kcal/mol) |
| --- | --- | --- |
| 1 | C1-C2-C5-C6 -60°; C2-C5-C6-Br7 168°; C5-C6-N8-O9 133° | 0.00 |
| 2 | C1-C2-C5-C6 65°; C2-C5-C6-Br7 90°; C5-C6-N8-O9 -50° | 1.82 |
| 3 | C1-C2-C5-C6 51°; C2-C5-C6-Br7 -76°; C5-C6-N8-O9 -103° | 3.60 |

**CC(C)(C)C[C@@H](Br)c1ccc(C#N)cc1**

| conformer | shape | ΔE (kcal/mol) |
| --- | --- | --- |
| 1 | C1-C2-C5-C6 -169°; C2-C5-C6-Br7 170°; C5-C6-C8-C9 126° | 0.00 |
| 2 | C1-C2-C5-C6 65°; C2-C5-C6-Br7 91°; C5-C6-C8-C9 -48° | 1.37 |
| 3 | C1-C2-C5-C6 171°; C2-C5-C6-Br7 -79°; C5-C6-C8-C9 74° | 4.16 |

**CC(C)(C)C[C@@H](Br)c1cccs1**

| conformer | shape | ΔE (kcal/mol) |
| --- | --- | --- |
| 1 | C1-C2-C5-C6 -168°; C2-C5-C6-Br7 169°; C5-C6-C8-C9 126° | 0.00 |
| 2 | C1-C2-C5-C6 65°; C2-C5-C6-Br7 89°; C5-C6-C8-C9 130° | 1.67 |
| 3 | C1-C2-C5-C6 170°; C2-C5-C6-Br7 -79°; C5-C6-C8-C9 -104° | 4.08 |
| 4 | C1-C2-C5-C6 87°; C2-C5-C6-Br7 -60°; C5-C6-C8-C9 -132° | 4.73 |
| 5 | C1-C2-C5-C6 89°; C2-C5-C6-Br7 -59°; C5-C6-C8-C9 47° | 5.52 |